**Computed heats of reaction (gas phase, 298.15 K, ±0.03 eV)**

{"reaction": "CC(C)OC(=O)CS(C)(=O)=O + methane, C -> CC(=O)OC(C)C + dimethyl sulfone, CS(C)(=O)=O", "type": "exchange of groups with methane", "heat_of_reaction_ev": 0.019}
{"reaction": "CC(C)OC(=O)CS(C)(=O)=O + chlorine, ClCl -> CC(C)OC(=O)C(Cl)S(C)(=O)=O + hydrogen chloride, Cl", "type": "chlorination of a saturated carbon", "heat_of_reaction_ev": -0.971}